**Reaction thermochemistry, calculated (isolated molecules, 298.15 K, from a machine-learned potential, ±0.8 kcal/mol)**

| reaction | reaction enthalpy (kcal/mol) | ΔG (kcal/mol) |
| --- | --- | --- |
| NC(C(=O)OCC(F)(F)F)c1ccccc1 + ClCl (chlorine) = NC(C(=O)OCC(F)(F)F)c1ccc(Cl)cc1 + Cl (hydrogen chloride) | -29.2 | -28.5 |
| NC(C(=O)OCC(F)(F)F)c1ccccc1 + ClCl (chlorine) = NC(C(=O)OC(Cl)C(F)(F)F)c1ccccc1 + Cl (hydrogen chloride) | -25.4 | -24.8 |
| NC(C(=O)OCC(F)(F)F)c1ccccc1 + O (water) = NC(C(=O)O)c1ccccc1 + OCC(F)(F)F | 2.0 | -0.3 |
| NC(C(=O)OCC(F)(F)F)c1ccccc1 + ClCl (chlorine) = NC(C(=O)OCC(F)(F)F)c1cccc(Cl)c1 + Cl (hydrogen chloride) | -29.2 | -28.4 |
| NC(C(=O)OCC(F)(F)F)c1ccccc1 + O[N+](=O)[O-] (nitric acid) = NC(C(=O)OCC(F)(F)F)c1cccc([N+](=O)[O-])c1 + O (water) | -29.8 | -28.2 |
| NC(C(=O)OCC(F)(F)F)c1ccccc1 + C (methane) = CC(=O)OCC(F)(F)F + NCc1ccccc1 (aminomethylbenzene) | 3.5 | -0.6 |
| NC(C(=O)OCC(F)(F)F)c1ccccc1 + ClCl (chlorine) = NC(Cl)(C(=O)OCC(F)(F)F)c1ccccc1 + Cl (hydrogen chloride) | -30.6 | -29.5 |
| NC(C(=O)OCC(F)(F)F)c1ccccc1 + O[N+](=O)[O-] (nitric acid) = NC(C(=O)OCC(F)(F)F)c1ccccc1[N+](=O)[O-] + O (water) | -28.2 | -25.8 |
| NC(C(=O)OCC1CC1)C(F)(F)F + [H][H] (hydrogen) = CC(C)COC(=O)C(N)C(F)(F)F | -38.1 | -30.2 |
| NC(C(=O)OCC1CC1)C(F)(F)F + ClCl (chlorine) = NC(C(=O)OC(Cl)C1CC1)C(F)(F)F + Cl (hydrogen chloride) | -29.5 | -28.8 |
| NC(C(=O)OCC1CC1)C(F)(F)F + [H][H] (hydrogen) = CCCCOC(=O)C(N)C(F)(F)F | -36.1 | -28.6 |
| NC(C(=O)OCC1CC1)C(F)(F)F + C (methane) = CC(=O)OCC1CC1 + NCC(F)(F)F | -0.5 | -3.9 |
| NC(C(=O)OCC1CC1)C(F)(F)F + ClCl (chlorine) = NC(Cl)(C(=O)OCC1CC1)C(F)(F)F + Cl (hydrogen chloride) | -27.6 | -26.4 |
| NC(C(=O)OCC1CC1)C(F)(F)F + O (water) = NC(C(=O)O)C(F)(F)F + OCC1CC1 (hydroxymethylcyclopropane) | 5.4 | 3.5 |
| NC(C(=O)OCC1CC1)C(F)(F)F + C (methane) = CC(N)C(=O)OCC1CC1 + FC(F)F (fluoroform) | 4.5 | 2.1 |
| NC(C(=O)OCC1CC1)[N+](=O)[O-] + 3 [H][H] (hydrogen) = NC(N)C(=O)OCC1CC1 + 2 O (water) | -106.2 | -102.9 |
| NC(C(=O)OCC1CC1)[N+](=O)[O-] + C (methane) = CC(N)[N+](=O)[O-] + O=COCC1CC1 | 2.4 | 0.0 |
| NC(C(=O)OCC1CC1)[N+](=O)[O-] + C (methane) = CC(=O)OCC1CC1 + NC[N+](=O)[O-] | 1.5 | -1.9 |
| NC(C(=O)OCC1CC1)[N+](=O)[O-] + O (water) = NC(C(=O)O)[N+](=O)[O-] + OCC1CC1 (hydroxymethylcyclopropane) | 5.8 | 4.0 |
| NC(C(=O)OCC1CC1)[N+](=O)[O-] + [H][H] (hydrogen) = CCCCOC(=O)C(N)[N+](=O)[O-] | -36.2 | -28.6 |
| NC(C(=O)OCC1CC1)[N+](=O)[O-] + [H][H] (hydrogen) = CC(C)COC(=O)C(N)[N+](=O)[O-] | -38.5 | -30.4 |
| NC(C(=O)OCC1CC1)[N+](=O)[O-] + ClCl (chlorine) = NC(Cl)(C(=O)OCC1CC1)[N+](=O)[O-] + Cl (hydrogen chloride) | -23.8 | -22.8 |
| NC(C(=O)OCC1CC1)[N+](=O)[O-] + ClCl (chlorine) = NC(C(=O)OC(Cl)C1CC1)[N+](=O)[O-] + Cl (hydrogen chloride) | -27.4 | -26.9 |
| NC(C(=O)OCC1CC1)c1ccccc1 + O[N+](=O)[O-] (nitric acid) = NC(C(=O)OCC1CC1)c1ccccc1[N+](=O)[O-] + O (water) | -27.5 | -25.3 |
| NC(C(=O)OCC1CC1)c1ccccc1 + O[N+](=O)[O-] (nitric acid) = NC(C(=O)OCC1CC1)c1ccc([N+](=O)[O-])cc1 + O (water) | -30.2 | -28.6 |
| NC(C(=O)OCC1CC1)c1ccccc1 + ClCl (chlorine) = NC(C(=O)OCC1(Cl)CC1)c1ccccc1 + Cl (hydrogen chloride) | -29.6 | -28.2 |
| NC(C(=O)OCC1CC1)c1ccccc1 + C (methane) = Cc1ccccc1 (toluene) + NCC(=O)OCC1CC1 | 4.0 | -0.1 |
| NC(C(=O)OCC1CC1)c1ccccc1 + O (water) = NC(C(=O)O)c1ccccc1 + OCC1CC1 (hydroxymethylcyclopropane) | 5.1 | 2.9 |
| NC(C(=O)OCC1CC1)c1ccccc1 + ClCl (chlorine) = NC(C(=O)OCC1CC1)c1ccccc1Cl + Cl (hydrogen chloride) | -28.8 | -28.0 |
| NC(C(=O)OCC1CC1)c1ccccc1 + [H][H] (hydrogen) = CCCCOC(=O)C(N)c1ccccc1 | -35.4 | -27.6 |
| NC(C(=O)OCC1CC1)c1ccccc1 + ClCl (chlorine) = NC(C(=O)OCC1CC1Cl)c1ccccc1 + Cl (hydrogen chloride) | -28.5 | -27.5 |
| NC(C(=O)OCC=O)C1CC1 + NO (hydroxylamine) = NC(C(=O)OCC=NO)C1CC1 + O (water) | -12.9 | -11.9 |
| NC(C(=O)OCC=O)C1CC1 + OO (hydrogen peroxide) = NC(C(=O)OCC(=O)O)C1CC1 + O (water) | -88.3 | -86.9 |
| NC(C(=O)OCC=O)C1CC1 + C#N (hydrogen cyanide) = N#CC(O)COC(=O)C(N)C1CC1 | -16.0 | -4.2 |
| NC(C(=O)OCC=O)C1CC1 + C (methane) = CC=O (acetaldehyde) + COC(=O)C(N)C1CC1 | 1.9 | -0.9 |
| NC(C(=O)OCC=O)C1CC1 + O (water) = NC(C(=O)OCC(O)O)C1CC1 | -8.2 | 4.1 |
| NC(C(=O)OCC=O)C1CC1 + ClCl (chlorine) = NC(C(=O)OCC=O)C1(Cl)CC1 + Cl (hydrogen chloride) | -28.9 | -27.9 |
| NC(C(=O)OCC=O)C1CC1 + ClCl (chlorine) = NC(C(=O)OC(Cl)C=O)C1CC1 + Cl (hydrogen chloride) | -25.6 | -25.1 |
| NC(C(=O)OCC=O)C1CC1 + CO (methanol) = COC(O)COC(=O)C(N)C1CC1 | -12.6 | 1.2 |
| NC(C(=O)OCC=O)c1ccccc1 + O (water) = NC(C(=O)O)c1ccccc1 + O=CCO | 1.0 | -0.8 |
| NC(C(=O)OCC=O)c1ccccc1 + CO (methanol) = COC(O)COC(=O)C(N)c1ccccc1 | -14.7 | -1.4 |
| NC(C(=O)OCC=O)c1ccccc1 + C (methane) = CC=O (acetaldehyde) + COC(=O)C(N)c1ccccc1 | 1.6 | -1.2 |
| NC(C(=O)OCC=O)c1ccccc1 + ClCl (chlorine) = NC(Cl)(C(=O)OCC=O)c1ccccc1 + Cl (hydrogen chloride) | -31.0 | -30.2 |
| NC(C(=O)OCC=O)c1ccccc1 + [H][H] (hydrogen) = NC(C(=O)OCCO)c1ccccc1 | -20.8 | -12.2 |
| NC(C(=O)OCC=O)c1ccccc1 + NO (hydroxylamine) = NC(C(=O)OCC=NO)c1ccccc1 + O (water) | -13.0 | -11.5 |
| NC(C(=O)OCC=O)c1ccccc1 + ClCl (chlorine) = NC(C(=O)OCC=O)c1ccc(Cl)cc1 + Cl (hydrogen chloride) | -28.8 | -28.3 |
| NC(C(=O)OCC=O)c1ccccc1 + O[N+](=O)[O-] (nitric acid) = NC(C(=O)OCC=O)c1ccc([N+](=O)[O-])cc1 + O (water) | -30.7 | -29.1 |
| NC(C(=O)OCCO)C(F)(F)F = NC(C(=O)OCC=O)C(F)(F)F + [H][H] (hydrogen) | 20.9 | 12.2 |
| NC(C(=O)OCCO)C(F)(F)F + O (water) = NC(C(=O)O)C(F)(F)F + OCCO (ethylene glycol) | 4.6 | 3.0 |
| NC(C(=O)OCCO)C(F)(F)F + C (methane) = CC(N)C(F)(F)F + O=COCCO | 3.7 | 1.7 |
| NC(C(=O)OCCO)C(F)(F)F + ClCl (chlorine) = NC(C(=O)OC(Cl)CO)C(F)(F)F + Cl (hydrogen chloride) | -28.9 | -28.1 |
| NC(C(=O)OCCO)C(F)(F)F + C (methane) = CC(=O)OCCO + NCC(F)(F)F | -0.9 | -3.9 |
| NC(C(=O)OCCO)C(F)(F)F + ClCl (chlorine) = NC(C(=O)OCC(O)Cl)C(F)(F)F + Cl (hydrogen chloride) | -32.8 | -31.4 |
| NC(C(=O)OCCO)C(F)(F)F = C=COC(=O)C(N)C(F)(F)F + O (water) | 9.8 | -1.6 |
| NC(C(=O)OCCO)C1CC1 = C=COC(=O)C(N)C1CC1 + O (water) | 9.3 | -2.5 |
| NC(C(=O)OCCO)C1CC1 + [H][H] (hydrogen) = CC(C)C(N)C(=O)OCCO | -37.8 | -29.6 |
| NC(C(=O)OCCO)C1CC1 + [H][H] (hydrogen) = CCCC(N)C(=O)OCCO | -36.3 | -29.0 |
| NC(C(=O)OCCO)C1CC1 + ClCl (chlorine) = NC(C(=O)OCC(O)Cl)C1CC1 + Cl (hydrogen chloride) | -33.2 | -32.0 |
| NC(C(=O)OCCO)C1CC1 + O (water) = NC(C(=O)O)C1CC1 + OCCO (ethylene glycol) | 3.7 | 2.1 |
| NC(C(=O)OCCO)C1CC1 + ClCl (chlorine) = NC(C(=O)OCCO)C1(Cl)CC1 + Cl (hydrogen chloride) | -28.0 | -27.9 |
| NC(C(=O)OCCO)C1CC1 + C (methane) = CC(N)C1CC1 + O=COCCO | 8.2 | 6.1 |
| NC(C(=O)OCCO)C1CC1 = NC(C(=O)OCC=O)C1CC1 + [H][H] (hydrogen) | 20.0 | 11.1 |
| NC(C(=O)OCCO)c1ccccc1 + ClCl (chlorine) = NC(C(=O)OCCO)c1ccc(Cl)cc1 + Cl (hydrogen chloride) | -29.1 | -28.4 |
| NC(C(=O)OCCO)c1ccccc1 + ClCl (chlorine) = NC(C(=O)OCCO)c1ccccc1Cl + Cl (hydrogen chloride) | -28.5 | -27.4 |
| NC(C(=O)OCCO)c1ccccc1 = C=COC(=O)C(N)c1ccccc1 + O (water) | 9.8 | -1.7 |
| NC(C(=O)OCCO)c1ccccc1 = NC(C(=O)OCC=O)c1ccccc1 + [H][H] (hydrogen) | 20.8 | 12.2 |
| NC(C(=O)OCCO)c1ccccc1 + O (water) = NC(C(=O)O)c1ccccc1 + OCCO (ethylene glycol) | 4.7 | 2.8 |
| NC(C(=O)OCCO)c1ccccc1 + C (methane) = CCOC(=O)C(N)c1ccccc1 + CO (methanol) | 6.1 | 3.7 |
| NC(C(=O)OCCO)c1ccccc1 + O[N+](=O)[O-] (nitric acid) = NC(C(=O)OCCO)c1ccc([N+](=O)[O-])cc1 + O (water) | -30.1 | -28.6 |
| NC(C(=O)OCCO)c1ccccc1 + ClCl (chlorine) = NC(C(=O)OC(Cl)CO)c1ccccc1 + Cl (hydrogen chloride) | -29.7 | -28.7 |
| NC(C(=O)OCCc1ccccc1)C(F)(F)F + O (water) = NC(C(=O)O)C(F)(F)F + OCCc1ccccc1 ((2-hydroxyethyl)benzene) | 4.8 | 2.5 |
| NC(C(=O)OCCc1ccccc1)C(F)(F)F + O[N+](=O)[O-] (nitric acid) = NC(C(=O)OCCc1cccc([N+](=O)[O-])c1)C(F)(F)F + O (water) | -30.9 | -28.4 |
| NC(C(=O)OCCc1ccccc1)C(F)(F)F + ClCl (chlorine) = NC(C(=O)OC(Cl)Cc1ccccc1)C(F)(F)F + Cl (hydrogen chloride) | -29.0 | -28.2 |
| NC(C(=O)OCCc1ccccc1)C(F)(F)F + ClCl (chlorine) = NC(C(=O)OCC(Cl)c1ccccc1)C(F)(F)F + Cl (hydrogen chloride) | -28.7 | -27.4 |
| NC(C(=O)OCCc1ccccc1)C(F)(F)F + ClCl (chlorine) = NC(C(=O)OCCc1cccc(Cl)c1)C(F)(F)F + Cl (hydrogen chloride) | -29.3 | -28.4 |
| NC(C(=O)OCCc1ccccc1)C(F)(F)F + ClCl (chlorine) = NC(C(=O)OCCc1ccccc1Cl)C(F)(F)F + Cl (hydrogen chloride) | -29.9 | -28.8 |
| NC(C(=O)OCCc1ccccc1)C(F)(F)F + O[N+](=O)[O-] (nitric acid) = NC(C(=O)OCCc1ccc([N+](=O)[O-])cc1)C(F)(F)F + O (water) | -30.4 | -28.5 |
| NC(C(=O)OCCc1ccccc1)C(F)(F)F + C (methane) = CC(=O)OCCc1ccccc1 + NCC(F)(F)F | -0.7 | -4.4 |
| NC(C(=O)OCCl)C(F)(F)F + C (methane) = CC(N)C(F)(F)F + O=COCCl | 4.3 | 1.7 |
| NC(C(=O)OCCl)C(F)(F)F + ClCl (chlorine) = NC(C(=O)OC(Cl)Cl)C(F)(F)F + Cl (hydrogen chloride) | -24.6 | -24.0 |
| NC(C(=O)OCCl)C(F)(F)F + ClCl (chlorine) = NC(Cl)(C(=O)OCCl)C(F)(F)F + Cl (hydrogen chloride) | -27.0 | -25.9 |
| NC(C(=O)OCCl)C(F)(F)F + C (methane) = CC(=O)OCCl + NCC(F)(F)F | -0.5 | -4.2 |
| NC(C(=O)OCCl)C(F)(F)F + O (water) = NC(C(=O)OCO)C(F)(F)F + Cl (hydrogen chloride) | -3.1 | -2.4 |
| NC(C(=O)OCCl)C(F)(F)F + O (water) = NC(C(=O)O)C(F)(F)F + OCCl | 0.5 | -1.2 |
| NC(C(=O)OCCl)C1CC1 + [H][H] (hydrogen) = CCCC(N)C(=O)OCCl | -36.8 | -29.4 |
| NC(C(=O)OCCl)C1CC1 + C (methane) = CC1CC1 (methylcyclopropane) + NCC(=O)OCCl | 6.2 | 2.9 |
| NC(C(=O)OCCl)C1CC1 + O (water) = NC(C(=O)OCO)C1CC1 + Cl (hydrogen chloride) | -3.0 | -2.3 |
| NC(C(=O)OCCl)C1CC1 + O (water) = NC(C(=O)O)C1CC1 + OCCl | 0.3 | -1.2 |
| NC(C(=O)OCCl)C1CC1 + C (methane) = CC(=O)OCCl + NCC1CC1 (aminomethylcyclopropane) | 5.4 | 1.8 |
| NC(C(=O)OCCl)C1CC1 + [H][H] (hydrogen) = CC(C)C(N)C(=O)OCCl | -37.8 | -29.8 |
| NC(C(=O)OCCl)C1CC1 + ClCl (chlorine) = NC(C(=O)OCCl)C1(Cl)CC1 + Cl (hydrogen chloride) | -30.0 | -29.4 |
| NC(C(=O)OCCl)C1CC1 + ClCl (chlorine) = NC(C(=O)OCCl)C1CC1Cl + Cl (hydrogen chloride) | -28.4 | -27.9 |